**Calculated vibrations (gas phase, harmonic)**

C#Cc1ccc(CC)c2c1CCCC2, C14H16:

Vibrational wavenumbers, cm⁻¹: 74, 81, 96, 117, 132, 184, 215, 253, 296, 310, 333, 390, 417, 442, 451, 472, 522, 541, 584, 612, 637, 647, 655, 706, 753, 795, 842, 844, 846, 891, 923, 943, 969, 992, 1005, 1052, 1085, 1090, 1105, 1109, 1162, 1180, 1201, 1212, 1260, 1268, 1276, 1283, 1307, 1324, 1359, 1371, 1376, 1385, 1397, 1412, 1453, 1482, 1484, 1497, 1500, 1504, 1506, 1509, 1519, 1613, 1640, 2158, 3011, 3017, 3024, 3030, 3037, 3050, 3079, 3081, 3084, 3087, 3090, 3116, 3119, 3170, 3202, 3462
Zero-point energy: 680.1 kJ/mol
Entropy at 298.15 K (vibrations below 60 cm^-1 counted as 60): 464.8 J/(mol K)
Rotational constants (GHz): 0.932, 0.613, 0.389

C#Cc1ccc(Cl)c(NC(=O)[C@@H]2CCC[C@H]2[N+](=O)[O-])c1CC, C16H17ClN2O3:

Vibrational wavenumbers, cm⁻¹: 18, 37, 40, 49, 60, 66, 77, 85, 112, 119, 153, 174, 200, 219, 233, 248, 264, 313, 316, 346, 352, 358, 380, 430, 446, 461, 506, 536, 568, 583, 589, 619, 627, 639, 649, 652, 662, 680, 711, 749, 768, 786, 830, 834, 853, 879, 886, 928, 936, 946, 967, 970, 978, 995, 1019, 1048, 1089, 1104, 1114, 1128, 1161, 1170, 1209, 1211, 1224, 1242, 1260, 1270, 1277, 1283, 1304, 1320, 1325, 1341, 1357, 1359, 1372, 1381, 1402, 1408, 1465, 1478, 1483, 1502, 1504, 1506, 1516, 1518, 1550, 1605, 1611, 1633, 1765, 2163, 3037, 3050, 3064, 3067, 3072, 3080, 3108, 3111, 3118, 3118, 3128, 3143, 3146, 3204, 3220, 3460, 3520
Zero-point energy: 808.7 kJ/mol
Entropy at 298.15 K (vibrations below 60 cm^-1 counted as 60): 634.0 J/(mol K)
Rotational constants (GHz): 0.485, 0.161, 0.140

C#Cc1ccc(Cl)c(OC)c1[C@@H](O)n1ccnc1, C13H11ClN2O2:

Vibrational wavenumbers, cm⁻¹: 42, 53, 62, 84, 109, 125, 133, 172, 184, 195, 211, 235, 275, 293, 332, 353, 382, 423, 447, 483, 557, 573, 596, 608, 630, 636, 643, 662, 673, 674, 711, 739, 776, 830, 840, 850, 877, 916, 919, 946, 974, 1045, 1058, 1095, 1118, 1142, 1163, 1183, 1210, 1213, 1242, 1247, 1262, 1287, 1298, 1314, 1369, 1381, 1387, 1444, 1472, 1492, 1499, 1506, 1514, 1525, 1537, 1608, 1630, 2166, 3054, 3108, 3140, 3171, 3206, 3220, 3256, 3277, 3284, 3458, 3720
Zero-point energy: 571.3 kJ/mol
Entropy at 298.15 K (vibrations below 60 cm^-1 counted as 60): 538.5 J/(mol K)
Rotational constants (GHz): 0.514, 0.353, 0.252

C#Cc1ccc(Cl)c2ccccc12, C12H7Cl:

Vibrational wavenumbers, cm⁻¹: 81, 122, 131, 173, 222, 253, 352, 386, 400, 451, 467, 472, 531, 591, 601, 622, 637, 645, 667, 700, 777, 790, 805, 850, 882, 954, 957, 983, 1005, 1040, 1055, 1136, 1174, 1177, 1223, 1246, 1288, 1332, 1401, 1411, 1454, 1489, 1546, 1617, 1622, 1664, 2161, 3188, 3199, 3203, 3210, 3218, 3220, 3459
Zero-point energy: 384.2 kJ/mol
Entropy at 298.15 K (vibrations below 60 cm^-1 counted as 60): 416.8 J/(mol K)
Rotational constants (GHz): 1.066, 0.627, 0.395

C#Cc1ccc(F)c(C(=O)OC)c1, C10H7FO2:

Vibrational wavenumbers, cm⁻¹: 15, 100, 104, 107, 163, 175, 189, 277, 306, 327, 385, 416, 440, 453, 492, 578, 581, 628, 666, 681, 716, 744, 798, 817, 850, 912, 951, 982, 1025, 1117, 1150, 1185, 1211, 1231, 1270, 1274, 1307, 1340, 1439, 1481, 1497, 1507, 1533, 1625, 1658, 1774, 2170, 3068, 3151, 3185, 3205, 3218, 3221, 3463
Zero-point energy: 377.8 kJ/mol
Entropy at 298.15 K (vibrations below 60 cm^-1 counted as 60): 447.7 J/(mol K)
Rotational constants (GHz): 1.530, 0.512, 0.385

C#Cc1ccc(F)c(NC(C)=O)c1CCCO, C13H14FNO2:

Vibrational wavenumbers, cm⁻¹: 46, 52, 72, 93, 101, 106, 124, 146, 152, 175, 202, 259, 270, 294, 333, 345, 366, 423, 446, 451, 456, 479, 512, 534, 557, 596, 616, 625, 635, 653, 664, 711, 754, 773, 788, 834, 891, 922, 962, 963, 970, 1030, 1042, 1062, 1087, 1096, 1114, 1167, 1184, 1240, 1245, 1269, 1281, 1299, 1309, 1326, 1335, 1386, 1398, 1407, 1450, 1472, 1479, 1493, 1495, 1506, 1507, 1524, 1549, 1636, 1646, 1748, 2164, 3013, 3048, 3055, 3057, 3072, 3104, 3123, 3134, 3160, 3206, 3224, 3461, 3635, 3749
Zero-point energy: 648.0 kJ/mol
Entropy at 298.15 K (vibrations below 60 cm^-1 counted as 60): 546.0 J/(mol K)
Rotational constants (GHz): 0.534, 0.463, 0.262